Reaction thermochemistry (computed, gas phase, 298.15 K, from a machine-learned potential, ±2 kJ/mol)

reaction: reaction enthalpy (kJ/mol)
COC=CC1CC1 + [H][H] (hydrogen) = COCCC1CC1: -108
COC=CC1CC1 + O (water) = COC(O)CC1CC1: -67
COC=CC1CC1 + [H][H] (hydrogen) = COC=CC(C)C: -158
COC=CC1CC1 + Cl (hydrogen chloride) = COC(Cl)CC1CC1: -71
COCC(C)(C)OC + C (methane) = CC (ethane) + COCC(C)OC: 24
COCC(C)(C)OC + ClCl (chlorine) = COCC(C)(CCl)OC + Cl (hydrogen chloride): -118
COCC(C)(C)OC + ClCl (chlorine) = COCC(C)(C)OCCl + Cl (hydrogen chloride): -136
COCC(=O)NCCN + ClCl (chlorine) = NCCNC(=O)COCCl + Cl (hydrogen chloride): -128
COCC(=O)NCCN + O (water) = COCC(=O)O + NCCN: 41
COCC(=O)NCCN + ClCl (chlorine) = COCC(=O)NCC(N)Cl + Cl (hydrogen chloride): -150
COCC(=O)NCCN + C (methane) = CCNC(=O)COC + CN (methylamine): 22
NC1CC(F)CO1 + ClCl (chlorine) = NC1CC(F)(Cl)CO1 + Cl (hydrogen chloride): -127
NC1CC(F)CO1 + ClCl (chlorine) = NC1OCC(F)C1Cl + Cl (hydrogen chloride): -118
CC(=O)OC(=O)C=O + C (methane) = CC(=O)OC=O + CC=O (acetaldehyde): -7
CC(=O)OC(=O)C=O + ClCl (chlorine) = O=CC(=O)OC(=O)CCl + Cl (hydrogen chloride): -91
CC(=O)OC(=O)C=O + [H][H] (hydrogen) = CC(=O)OC(=O)CO: -103
CC(=O)OC(=O)C=O + CO (methanol) = COC(O)C(=O)OC(C)=O: -66
C=CCC=CC=[N+]=[N-] + O (water) = C=CCCC(O)C=[N+]=[N-]: -28
C=CCC=CC=[N+]=[N-] + [H][H] (hydrogen) = C=CCCCC=[N+]=[N-]: -98
C=CCC=CC=[N+]=[N-] + C (methane) = C=CCC=CC + C=[N+]=[N-] (diazomethane): 30
C=CCC=CC=[N+]=[N-] + Cl (hydrogen chloride) = C=CCC(Cl)CC=[N+]=[N-]: -49
O=C(COO)CC1CC1 + [H][H] (hydrogen) = OOCC(O)CC1CC1: -65
O=C(COO)CC1CC1 + CN (methylamine) = CN=C(COO)CC1CC1 + O (water): -8
O=C(COO)CC1CC1 + C (methane) = CC(=O)COO + CC1CC1 (methylcyclopropane): 10
O=C(COO)CC1CC1 + C#N (hydrogen cyanide) = N#CC(O)(COO)CC1CC1: -46
C#CC(=O)C=CC=C + CO (methanol) = C#CC(O)(C=CC=C)OC: -16
C#CC(=O)C=CC=C + C (methane) = C#C (acetylene) + C=CC=CC(C)=O: 11
C#CC(=O)C=CC=C + Cl (hydrogen chloride) = C#CC(=O)CC(Cl)C=C: -30
C#CC(=O)C=CC=C + Br (hydrogen bromide) = C#CC(=O)C=CCCBr: -51
CC(=O)CC(N)C(=O)O + CO (methanol) = COC(=O)C(N)CC(C)=O + O (water): -18
CC(=O)CC(N)C(=O)O = CC(=O)CCN + O=C=O (carbon dioxide): -17
CC(=O)CC(N)C(=O)O + [H][H] (hydrogen) = CC(O)CC(N)C(=O)O: -55
CC(=O)CC(N)C(=O)O + C#N (hydrogen cyanide) = CC(O)(C#N)CC(N)C(=O)O: -40
OOCc1cccs1 + C (methane) = COO (methyl hydroperoxide) + Cc1cccs1 (2-methylthiophene): 20
OOCc1cccs1 + ClCl (chlorine) = OOC(Cl)c1cccs1 + Cl (hydrogen chloride): -129
OOCc1cccs1 + [H][H] (hydrogen) = OCc1cccs1 (2-hydroxymethylthiophene) + O (water): -314
OOCc1cccs1 + ClCl (chlorine) = OOCc1cc(Cl)cs1 + Cl (hydrogen chloride): -115
[N-]=[N+]=CCCCO + ClCl (chlorine) = [N-]=[N+]=CCC(Cl)CO + Cl (hydrogen chloride): -134
[N-]=[N+]=CCCCO + C (methane) = CCCC=[N+]=[N-] + CO (methanol): 26
[N-]=[N+]=CCCCO + O (water) = OCCCCO + N#N (nitrogen): -243
[N-]=[N+]=CCCCO = C=CCC=[N+]=[N-] + O (water): 39
CC(=O)NCP(C)C + ClCl (chlorine) = CC(=O)NCP(C)CCl + Cl (hydrogen chloride): -115
CC(=O)NCP(C)C + C (methane) = CC (ethane) + CP(C)CNC=O: 37
CC(=O)NCP(C)C + ClCl (chlorine) = CC(=O)NC(Cl)P(C)C + Cl (hydrogen chloride): -128
CC(=O)NCP(C)C + O (water) = CC(=O)O (acetic acid) + CP(C)CN: 27